**Calculated conformers of C#CN1C[C@@H]1[C@H]1CO1 (isolated molecules, atoms numbered as in the SMILES, hydrogens last, ±0.1 kcal/mol)**

conformer	shape	ΔE (kcal/mol)
1	C4-C5-C6-C7 121°	0.00
2	C4-C5-C6-C7 13°	1.21
3	C4-C5-C6-C7 -105°	2.12

15
C#CN1C[C@@H]1[C@H]1CO1 conformer 1, 0.00 kcal/mol
C -0.764 1.786 2.236
C -0.068 0.884 1.840
N 0.719 -0.155 1.462
C 1.701 0.111 0.399
C 0.513 -0.725 0.113
C -0.561 -0.198 -0.760
C -0.923 -0.914 -1.982
O -1.749 -0.989 -0.818
H -1.376 2.565 2.611
H 2.663 -0.353 0.551
H 1.711 1.115 -0.006
H 0.621 -1.801 0.099
H -0.737 0.870 -0.704
H -0.402 -1.830 -2.231
H -1.348 -0.366 -2.812

15
C#CN1C[C@@H]1[C@H]1CO1 conformer 2, 1.21 kcal/mol
C -0.374 -2.654 -0.101
C -0.223 -1.644 -0.742
N -0.085 -0.550 -1.534
C 1.069 0.324 -1.247
C -0.293 0.771 -0.894
C -0.779 0.835 0.510
C 0.093 0.737 1.675
O -0.402 2.006 1.238
H -0.514 -3.552 0.447
H 1.546 0.726 -2.128
H 1.726 0.003 -0.452
H -0.778 1.469 -1.563
H -1.820 0.556 0.640
H 1.157 0.595 1.544
H -0.324 0.379 2.606

15
C#CN1C[C@@H]1[C@H]1CO1 conformer 3, 2.12 kcal/mol
C -1.483 -0.389 2.159
C -1.320 -0.456 0.966
N -1.305 -0.548 -0.386
C -0.385 -1.496 -1.029
C -0.206 -0.035 -1.211
C 1.018 0.631 -0.678
C 1.054 1.473 0.517
O 1.568 0.133 0.531
H -1.583 -0.330 3.213
H -0.829 -2.096 -1.809
H 0.328 -1.981 -0.376
H -0.568 0.410 -2.129
H 1.753 0.825 -1.454
H 0.152 1.611 1.096
H 1.807 2.246 0.591